Effects of one substituent, computed (isolated molecules, 298.15 K, from a machine-learned potential, ±0.5 kcal/mol)

**Bond dissociation enthalpy**

substituent: molecule; product; bond dissociation enthalpy (kcal/mol)
tert-butyl: CC(C)(C)C(C)(C)CCl; CC(C)(C)C(C)(C)[CH]Cl + [H]; 97.0
methylthio: CSC(C)(C)CCl; CSC(C)(C)[CH]Cl + [H]; 97.1
acetoxy: CC(=O)OC(C)(C)CCl; CC(=O)OC(C)(C)[CH]Cl + [H]; 97.7
formyl: CC(C)(C=O)CCl; CC(C)([CH]Cl)C=O + [H]; 98.0
nitro: CC(C)(CCl)[N+](=O)[O-]; CC(C)([CH]Cl)[N+](=O)[O-] + [H]; 98.1
mercapto: CC(C)(S)CCl; CC(C)(S)[CH]Cl + [H]; 98.1
cyclopropyl: CC(C)(CCl)C1CC1; CC(C)([CH]Cl)C1CC1 + [H]; 98.2
aminomethyl: CC(C)(CN)CCl; CC(C)([CH]Cl)CN + [H]; 98.4
trifluoromethyl: CC(C)(CCl)C(F)(F)F; CC(C)([CH]Cl)C(F)(F)F + [H]; 98.5
carboxy: CC(C)(CCl)C(=O)O; CC(C)([CH]Cl)C(=O)O + [H]; 98.5
cyano: CC(C)(C#N)CCl; CC(C)(C#N)[CH]Cl + [H]; 98.9
hydroxy: CC(C)(O)CCl; CC(C)(O)[CH]Cl + [H]; 99.6

substituent: molecule; product; bond dissociation enthalpy (kcal/mol)
vinyl: C=CC(C)C[N+](=O)[O-]; C=C[CH]C + [CH2][N+](=O)[O-]; 75.1
phenyl: CC(C[N+](=O)[O-])c1ccccc1; C[CH]c1ccccc1 + [CH2][N+](=O)[O-]; 77.9
ethynyl: C#CC(C)C[N+](=O)[O-]; C#C[CH]C + [CH2][N+](=O)[O-]; 78.0
cyano: CC(C#N)C[N+](=O)[O-]; C[CH]C#N + [CH2][N+](=O)[O-]; 79.5
methylthio: CSC(C)C[N+](=O)[O-]; C[CH]SC + [CH2][N+](=O)[O-]; 83.1
amino: CC(N)C[N+](=O)[O-]; C[CH]N + [CH2][N+](=O)[O-]; 83.7
bromo: CC(Br)C[N+](=O)[O-]; C[CH]Br + [CH2][N+](=O)[O-]; 88.1
methylsulfonyl: CC(C[N+](=O)[O-])S(C)(=O)=O; C[CH]S(C)(=O)=O + [CH2][N+](=O)[O-]; 88.5
cyclopropyl: CC(C[N+](=O)[O-])C1CC1; C[CH]C1CC1 + [CH2][N+](=O)[O-]; 88.8
fluoro: CC(F)C[N+](=O)[O-]; C[CH]F + [CH2][N+](=O)[O-]; 90.0
dimethoxyphosphoryloxy: COP(=O)(OC)OC(C)C[N+](=O)[O-]; C[CH]OP(=O)(OC)OC + [CH2][N+](=O)[O-]; 90.5
aminomethyl: CC(CN)C[N+](=O)[O-]; C[CH]CN + [CH2][N+](=O)[O-]; 91.3

**Hydrolysis of the C(=O)-N bond with O**

substituent: molecule; product; reaction enthalpy (kcal/mol)
methyl: CCC(=O)Nc1cccc(C(=O)OC)c1; CCC(=O)O + COC(=O)c1cccc(N)c1; 1.5
tert-butyl: COC(=O)c1cccc(NC(=O)CC(C)(C)C)c1; CC(C)(C)CC(=O)O + COC(=O)c1cccc(N)c1; 2.2
cyclopropyl: COC(=O)c1cccc(NC(=O)CC2CC2)c1; COC(=O)c1cccc(N)c1 + O=C(O)CC1CC1; 3.0
vinyl: C=CCC(=O)Nc1cccc(C(=O)OC)c1; C=CCC(=O)O + COC(=O)c1cccc(N)c1; 3.1
trifluoromethyl: COC(=O)c1cccc(NC(=O)CC(F)(F)F)c1; COC(=O)c1cccc(N)c1 + O=C(O)CC(F)(F)F; 3.2
acetoxy: COC(=O)c1cccc(NC(=O)COC(C)=O)c1; CC(=O)OCC(=O)O + COC(=O)c1cccc(N)c1; 3.3
mercapto: COC(=O)c1cccc(NC(=O)CS)c1; COC(=O)c1cccc(N)c1 + O=C(O)CS; 4.7
acetyl: COC(=O)c1cccc(NC(=O)CC(C)=O)c1; CC(=O)CC(=O)O + COC(=O)c1cccc(N)c1; 4.8
methylthio: COC(=O)c1cccc(NC(=O)CSC)c1; COC(=O)c1cccc(N)c1 + CSCC(=O)O; 5.1
nitro: COC(=O)c1cccc(NC(=O)C[N+](=O)[O-])c1; COC(=O)c1cccc(N)c1 + O=C(O)C[N+](=O)[O-]; 5.2
methylsulfonyl: COC(=O)c1cccc(NC(=O)CS(C)(=O)=O)c1; COC(=O)c1cccc(N)c1 + CS(=O)(=O)CC(=O)O; 5.8
methoxy: COCC(=O)Nc1cccc(C(=O)OC)c1; COC(=O)c1cccc(N)c1 + COCC(=O)O; 6.0